Effects of one substituent, calculated (gas phase, 298.15 K, ±0.02 eV)

Bond dissociation enthalpy

| substituent | molecule | product | bond dissociation enthalpy (eV) |
| --- | --- | --- | --- |
| ethynyl | C#CCOP(=O)(O)OC | C#CCO[P](=O)OC + [OH] | 5.358 |
| chloro | COP(=O)(O)OCCl | CO[P](=O)OCCl + [OH] | 5.376 |
| trifluoromethyl | COP(=O)(O)OCC(F)(F)F | CO[P](=O)OCC(F)(F)F + [OH] | 5.379 |
| propargyl | C#CCCOP(=O)(O)OC | C#CCCO[P](=O)OC + [OH] | 5.381 |
| acetyl | COP(=O)(O)OCC(C)=O | CO[P](=O)OCC(C)=O + [OH] | 5.497 |

| substituent | molecule | product | bond dissociation enthalpy (eV) |
| --- | --- | --- | --- |
| benzyl | CSC(O)C(=O)OCCc1ccccc1 | CSC([O])C(=O)OCCc1ccccc1 + [H] | 4.523 |
| bromo | CSC(O)C(=O)OCBr | CSC([O])C(=O)OCBr + [H] | 4.535 |
| methoxycarbonyl | COC(=O)COC(=O)C(O)SC | COC(=O)COC(=O)C([O])SC + [H] | 4.551 |
| H | COC(=O)C(O)SC | COC(=O)C([O])SC + [H] | 4.594 |
| vinyl | C=CCOC(=O)C(O)SC | C=CCOC(=O)C([O])SC + [H] | 4.595 |

Proton affinity

| substituent | molecule | product | proton affinity (eV) |
| --- | --- | --- | --- |
| trifluoromethyl | CS(=O)(=O)CNC(=O)NCC(F)(F)F | CS(=O)(=O)CNC(=[OH+])NCC(F)(F)F | 9.106 |
| methylsulfonyl | CS(=O)(=O)CNC(=O)NCS(C)(=O)=O | CS(=O)(=O)CNC(=[OH+])NCS(C)(=O)=O | 9.315 |
| acetoxy | CC(=O)OCNC(=O)NCS(C)(=O)=O | CC(=O)OCNC(=[OH+])NCS(C)(=O)=O | 9.374 |
| phenyl | CS(=O)(=O)CNC(=O)NCc1ccccc1 | CS(=O)(=O)CNC(=[OH+])NCc1ccccc1 | 9.483 |
| acetamido | CC(=O)NCNC(=O)NCS(C)(=O)=O | CC(=O)NCNC(=[OH+])NCS(C)(=O)=O | 9.676 |